Reaction enthalpies from bond strengths, computed (isolated molecules, 298.15 K, bond dissociation enthalpies in kcal/mol, from a machine-learned potential, ±0.4 kcal/mol)

S=C(S)CCl + O -> OCC(=S)S + Cl
Broken: C-Cl in S=C(S)CCl 67.6, O-H in O 118.6
Formed: C-O in OCC(=S)S 79.7, Cl-H in Cl 103.0
ΔH = 186.2 - 182.7 = 3.5 kcal/mol